Calculated enthalpies of isomers (gas phase, 298.15 K)

C13H16ClNO (±0.7 kcal/mol)

isomer: ΔH relative to the lowest isomer listed (kcal/mol)
- CC(=O)N[C@H]1CC[C@@H](c2ccc(Cl)cc2)C1: 0.0
- C=C[C@H](CCc1ccccc1)C(=O)NCCl: 15.4
- CC(C)(C)C[C@](O)(C#N)c1ccc(Cl)cc1: 20.3
- CN(C)[C@H]1CC[C@@H](c2ccc(Cl)cc2)C1=O: 26.5
- CC(=O)CCN(C)/C=C/c1ccc(Cl)cc1: 30.9
- N=C(Cc1ccc(Cl)cc1)OCC1CCC1: 37.0
- C=CCC/C(=N\Cc1ccc(Cl)cc1)OC: 41.4
- C=C[C@H](COC)N/C=C/c1ccc(Cl)cc1: 54.3
- C=CO[C@H](/C=C/N(C)C)c1ccc(Cl)cc1: 57.5

C10H10BNO3 (±0.2 kcal/mol)

- C=C/C=C(\B(O)O)C(=O)c1ccncc1: 0.0
- C=C/C=C(/B(O)O)C(=O)c1ccncc1: 1.3

C6H12N2O3 (±0.5 kcal/mol)

- CN(C)CC(=O)OCC(N)=O: 0.0
- NC(=O)N1CCO[C@H](CO)C1: 0.8
- CN(C)CC(=O)OC(=O)CN: 9.5
- COC(=O)CN[C@H]1CNCO1: 17.8
- COC(=O)CN[C@]1(OC)CN1: 40.3
- CC(=O)ON1CCN(O)CC1: 70.3